# Tautomers (calculated, isolated molecules, 298.15 K, from a machine-learned potential, ±0.4 kcal/mol)

tautomer A: tautomer B; ΔH (A to B) (kcal/mol); ΔG (A to B) (kcal/mol); B at equilibrium (%)
O=CCC(=O)NCC1CC1: OC=CC(O)=NCC1CC1; 12.3; 13.7; <1
O=CCC(=O)NCC1CC1: O=CC=C(O)NCC1CC1; 3.0; 4.0; <1
O=CCC(=O)NCC1CC1: O=CCC(O)=NCC1CC1; 14.6; 14.9; <1
O=CCC(=O)NCC1CC1: O=C(C=CO)NCC1CC1; -2.4; -1.5; 93
O=CCC(=O)NCCc1ccccc1: O=CCC(O)=NCCc1ccccc1; 13.7; 14.1; <1
O=CCC(=O)NCCc1ccccc1: O=CC=C(O)NCCc1ccccc1; 2.6; 3.6; <1
O=CCC(=O)NCCc1ccccc1: O=C(C=CO)NCCc1ccccc1; -2.0; -1.5; 93
O=CCC(=O)NCCc1ccccc1: OC=CC(O)=NCCc1ccccc1; 14.3; 15.4; <1
O=CCC(=O)NCCl: O=CCC(O)=NCCl; 15.1; 15.3; <1
O=CCC(=O)NCCl: O=C(C=CO)NCCl; -0.7; 0.4; 32
O=CCC(=O)NCCl: OC=CC(O)=NCCl; 13.3; 14.2; <1
O=CCC(=O)NCCl: O=CC=C(O)NCCl; 3.6; 4.9; <1
O=CCC(=O)NCF: OC=CC(O)=NCF; 11.0; 12.3; <1
O=CCC(=O)NCF: O=C(C=CO)NCF; -1.2; -0.2; 57
O=CCC(=O)NCF: O=CC=C(O)NCF; 3.3; 4.5; <1
O=CCC(=O)NCF: O=CCC(O)=NCF; 14.0; 13.9; <1